Bond strengths, calculated (gas phase, 298.15 K, from a machine-learned potential, ±0.03 eV)

CS(=O)(=O)Cn1ncc2c(S)cnnc21

| bond | radicals formed | bond dissociation enthalpy (eV) |
| --- | --- | --- |
| C-H | CS(=O)(=O)Cn1n[c]c2c(S)cnnc21 + [H] | 5.087 |
| C-H | CS(=O)(=O)Cn1ncc2c(S)[c]nnc21 + [H] | 4.791 |
| C-H | [CH2]S(=O)(=O)Cn1ncc2c(S)cnnc21 + [H] | 4.523 |
| C-H | CS(=O)(=O)[CH]n1ncc2c(S)cnnc21 + [H] | 4.166 |
| C-N | [CH2]S(C)(=O)=O + Sc1cnnc2c1C=N[N]2 | 3.975 |
| C-S | CS(=O)(=O)Cn1ncc2[c]cnnc21 + [SH] | 3.839 |
| S-H | CS(=O)(=O)Cn1ncc2c([S])cnnc21 + [H] | 3.611 |
| C-S | [CH3] + O=[S](=O)Cn1ncc2c(S)cnnc21 | 3.118 |
| C-S | C[S](=O)=O + [CH2]n1ncc2c(S)cnnc21 | 2.691 |

OCc1ccc2ccc(C(F)(F)F)nc2c1

| bond | radicals formed | bond dissociation enthalpy (eV) |
| --- | --- | --- |
| C-F | OCc1ccc2ccc([C](F)F)nc2c1 + [F] | 5.110 |
| C-H | OCc1[c]c2nc(C(F)(F)F)ccc2cc1 + [H] | 5.002 |
| C-H | OCc1ccc2c[c]c(C(F)(F)F)nc2c1 + [H] | 4.970 |
| C-H | OCc1[c]cc2ccc(C(F)(F)F)nc2c1 + [H] | 4.941 |
| C-H | OCc1c[c]c2ccc(C(F)(F)F)nc2c1 + [H] | 4.904 |
| C-H | OCc1ccc2[c]cc(C(F)(F)F)nc2c1 + [H] | 4.903 |
| O-H | [O]Cc1ccc2ccc(C(F)(F)F)nc2c1 + [H] | 4.578 |
| C-C | OCc1ccc2cc[c]nc2c1 + F[C](F)F | 4.467 |
| C-C | [CH2]O + FC(F)(F)c1ccc2cc[c]cc2n1 | 4.336 |
| C-H | O[CH]c1ccc2ccc(C(F)(F)F)nc2c1 + [H] | 3.568 |
| C-O | [OH] + [CH2]c1ccc2ccc(C(F)(F)F)nc2c1 | 3.513 |

CN(C)CCCCC#N

| bond | radicals formed | bond dissociation enthalpy (eV) |
| --- | --- | --- |
| C-C | [CH2]CCCN(C)C + [C]#N | 5.311 |
| C-H | CN(C)CC[CH]CC#N + [H] | 4.351 |
| C-H | CN(C)C[CH]CCC#N + [H] | 4.296 |
| C-H | CN(C)CCC[CH]C#N + [H] | 4.041 |
| C-H | [CH2]N(C)CCCCC#N + [H] | 4.023 |
| C-H | CN(C)[CH]CCCC#N + [H] | 4.003 |
| C-C | [CH2]CN(C)C + [CH2]CC#N | 3.968 |
| C-C | [CH2]CCN(C)C + [CH2]C#N | 3.663 |
| C-C | [CH2]N(C)C + [CH2]CCC#N | 3.568 |
| C-N | C[N]C + [CH2]CCCC#N | 3.473 |
| C-N | [CH3] + C[N]CCCCC#N | 3.396 |

NC(=O)c1nc2ccc(Cl)cc2[nH]1

| bond | radicals formed | bond dissociation enthalpy (eV) |
| --- | --- | --- |
| N-H | [NH]C(=O)c1nc2ccc(Cl)cc2[nH]1 + [H] | 5.058 |
| C-H | NC(=O)c1nc2ccc(Cl)[c]c2[nH]1 + [H] | 5.016 |
| C-H | NC(=O)c1nc2[c]cc(Cl)cc2[nH]1 + [H] | 4.982 |
| C-H | NC(=O)c1nc2c[c]c(Cl)cc2[nH]1 + [H] | 4.980 |
| C-C | N[C]=O + Clc1ccc2n[c][nH]c2c1 | 4.780 |
| N-H | NC(=O)C1=Nc2ccc(Cl)cc2[N]1 + [H] | 4.677 |
| C-N | [NH2] + O=[C]c1nc2ccc(Cl)cc2[nH]1 | 4.631 |
| C-Cl | NC(=O)c1nc2cc[c]cc2[nH]1 + [Cl] | 4.199 |